**Calculated enthalpies of isomers (isolated molecules, 298.15 K, machine-learned potential, ±0.3 kcal/mol)**

C6H11NO3

isomer,ΔH relative to the lowest isomer listed (kcal/mol)
CN(C)C(=O)CCC(=O)O,0.0
NC(=O)CCC(=O)CCO,3.4
NC[C@H]1C[C@@H](CO)C(=O)O1,12.9
CO[C@H]1C[C@H](CN)C(=O)O1,17.3
CN(C)[C@H]1C[C@@H](O)OC1=O,20.5
CN(C)[C@H]1C[C@@H](O)C(=O)O1,22.3

C10H16O4

isomer,ΔH relative to the lowest isomer listed (kcal/mol)
COC(=O)[C@@H]1CC[C@@H](CC(=O)O)CC1,0.0
COC(=O)[C@@H]1CC[C@H](CC(=O)O)CC1,1.6